Heats of reaction, computed (gas phase, 298.15 K, from a machine-learned potential, ±0.8 kcal/mol)

| reaction | reaction enthalpy (kcal/mol) |
| --- | --- |
| NCCC(N)CC=O + water, O ⇌ NCCC(N)CC(O)O | -9.4 |
| NCCC(N)CC=O + methane, C ⇌ CCCN + NCCC=O | 5.1 |
| NCCC(N)CC=O + methane, C ⇌ CC(N)CC=O + ethylamine, CCN | 1.8 |
| NCCC(N)CC=O + chlorine, ClCl ⇌ NC(Cl)CC(N)CC=O + hydrogen chloride, Cl | -36.3 |
| NCCC(N)CC=O + hydrogen cyanide, C#N ⇌ N#CC(O)CC(N)CCN | -17.1 |
| NCCC(N)CC=O + hydroxylamine, NO ⇌ NCCC(N)CC=NO + water, O | -12.4 |
| NCCC(N)CC=O + methanol, CO ⇌ COC(O)CC(N)CCN | -12.2 |
| NCCC(N)CC=O + chlorine, ClCl ⇌ NCCC(N)(Cl)CC=O + hydrogen chloride, Cl | -34.9 |
| Nc1ccc(CC(CC=O)C2CCC2)cc1 + nitric acid, O[N+](=O)[O-] ⇌ Nc1ccc(CC(CC=O)C2CCC2)c([N+](=O)[O-])c1 + water, O | -28.9 |
| Nc1ccc(CC(CC=O)C2CCC2)cc1 + chlorine, ClCl ⇌ Nc1ccc(CC(CC=O)C2CCC2)cc1Cl + hydrogen chloride, Cl | -30.4 |
| Nc1ccc(CC(CC=O)C2CCC2)cc1 + chlorine, ClCl ⇌ Nc1ccc(CC(CC=O)C2CCC2)c(Cl)c1 + hydrogen chloride, Cl | -30.2 |
| Nc1ccc(CC(CC=O)C2CCC2)cc1 + hydrogen cyanide, C#N ⇌ N#CC(O)CC(Cc1ccc(N)cc1)C1CCC1 | -12.8 |
| Nc1ccc(CC(CC=O)C2CCC2)cc1 + methanol, CO ⇌ COC(O)CC(Cc1ccc(N)cc1)C1CCC1 | -10.8 |
| Nc1ccc(CC(CC=O)C2CCC2)cc1 + chlorine, ClCl ⇌ Nc1ccc(C(Cl)C(CC=O)C2CCC2)cc1 + hydrogen chloride, Cl | -29.6 |
| Nc1ccc(CC(CC=O)C2CCC2)cc1 + methane, C ⇌ CCc1ccc(N)cc1 + O=CCCC1CCC1 | 5.5 |
| Nc1ccc(CC(CC=O)C2CCC2)cc1 + hydroxylamine, NO ⇌ Nc1ccc(CC(CC=NO)C2CCC2)cc1 + water, O | -12.7 |
| Nc1ccc(CC(Cl)CC=O)cc1 + chlorine, ClCl ⇌ Nc1ccc(CC(Cl)C(Cl)C=O)cc1 + hydrogen chloride, Cl | -27.6 |
| Nc1ccc(CC(Cl)CC=O)cc1 + hydroxylamine, NO ⇌ Nc1ccc(CC(Cl)CC=NO)cc1 + water, O | -13.5 |
| Nc1ccc(CC(Cl)CC=O)cc1 ⇌ Nc1ccc(CC=CC=O)cc1 + hydrogen chloride, Cl | 12.3 |
| Nc1ccc(CC(Cl)CC=O)cc1 + hydrogen peroxide, OO ⇌ Nc1ccc(CC(Cl)CC(=O)O)cc1 + water, O | -88.5 |
| Nc1ccc(CC(Cl)CC=O)cc1 + water, O ⇌ Nc1ccc(CC(O)CC=O)cc1 + hydrogen chloride, Cl | 2.7 |
| Nc1ccc(CC(Cl)CC=O)cc1 + methane, C ⇌ CC(Cl)CC=O + Cc1ccc(N)cc1 | 3.5 |
| Nc1ccc(CC(Cl)CC=O)cc1 + chlorine, ClCl ⇌ Nc1ccc(C(Cl)C(Cl)CC=O)cc1 + hydrogen chloride, Cl | -28.1 |
| Nc1ccc(CC(Cl)CC=O)cc1 + chlorine, ClCl ⇌ Nc1ccc(CC(Cl)CC=O)c(Cl)c1 + hydrogen chloride, Cl | -30.0 |
| O=CCC(CC(F)(F)F)c1ccc([N+](=O)[O-])cc1 + hydrogen, [H][H] ⇌ O=[N+]([O-])c1ccc(C(CCO)CC(F)(F)F)cc1 | -17.7 |
| O=CCC(CC(F)(F)F)c1ccc([N+](=O)[O-])cc1 + methane, C ⇌ CC(CC=O)c1ccc([N+](=O)[O-])cc1 + CC(F)(F)F | -0.3 |
| O=CCC(CC(F)(F)F)c1ccc([N+](=O)[O-])cc1 + hydroxylamine, NO ⇌ O=[N+]([O-])c1ccc(C(CC=NO)CC(F)(F)F)cc1 + water, O | -12.9 |
| O=CCC(CC(F)(F)F)c1ccc([N+](=O)[O-])cc1 + chlorine, ClCl ⇌ O=CC(Cl)C(CC(F)(F)F)c1ccc([N+](=O)[O-])cc1 + hydrogen chloride, Cl | -26.8 |
| O=CCC(CC(F)(F)F)c1ccc([N+](=O)[O-])cc1 + methanol, CO ⇌ COC(O)CC(CC(F)(F)F)c1ccc([N+](=O)[O-])cc1 | -11.8 |
| O=CCC(CC(F)(F)F)c1ccc([N+](=O)[O-])cc1 + hydrogen peroxide, OO ⇌ O=C(O)CC(CC(F)(F)F)c1ccc([N+](=O)[O-])cc1 + water, O | -88.7 |
| O=CCC(CC(F)(F)F)c1ccc([N+](=O)[O-])cc1 + methylamine, CN ⇌ CN=CCC(CC(F)(F)F)c1ccc([N+](=O)[O-])cc1 + water, O | -5.8 |
| O=CCC(CC(F)(F)F)c1ccc([N+](=O)[O-])cc1 + nitric acid, O[N+](=O)[O-] ⇌ O=CCC(CC(F)(F)F)c1ccc([N+](=O)[O-])c([N+](=O)[O-])c1 + water, O | -19.3 |
| O=CCC(CC1CC1)C(F)F + hydrogen, [H][H] ⇌ CCCCC(CC=O)C(F)F | -34.7 |
| O=CCC(CC1CC1)C(F)F + chlorine, ClCl ⇌ O=CCC(CC1CC1Cl)C(F)F + hydrogen chloride, Cl | -28.0 |
| O=CCC(CC1CC1)C(F)F + methylamine, CN ⇌ CN=CCC(CC1CC1)C(F)F + water, O | -4.1 |
| O=CCC(CC1CC1)C(F)F + chlorine, ClCl ⇌ O=CC(Cl)C(CC1CC1)C(F)F + hydrogen chloride, Cl | -27.5 |
| O=CCC(CC1CC1)C(F)F + hydrogen, [H][H] ⇌ CC(C)CC(CC=O)C(F)F | -37.2 |
| O=CCC(CC1CC1)C(F)F + methanol, CO ⇌ COC(O)CC(CC1CC1)C(F)F | -11.3 |
| O=CCC(CC1CC1)C(F)F + methane, C ⇌ CC(CC1CC1)C(F)F + acetaldehyde, CC=O | 2.1 |
| O=CCC(CC1CC1)C(F)F + hydroxylamine, NO ⇌ ON=CCC(CC1CC1)C(F)F + water, O | -12.5 |
| O=CCC(CC1CC1)c1cccs1 + hydrogen, [H][H] ⇌ OCCC(CC1CC1)c1cccs1 | -16.6 |
| O=CCC(CC1CC1)c1cccs1 + methylamine, CN ⇌ CN=CCC(CC1CC1)c1cccs1 + water, O | -5.4 |
| O=CCC(CC1CC1)c1cccs1 + methane, C ⇌ CC(CC1CC1)c1cccs1 + acetaldehyde, CC=O | 2.1 |
| O=CCC(CC1CC1)c1cccs1 + nitric acid, O[N+](=O)[O-] ⇌ O=CCC(CC1CC1)c1ccc([N+](=O)[O-])s1 + water, O | -27.5 |
| O=CCC(CC1CC1)c1cccs1 + hydrogen, [H][H] ⇌ CCCCC(CC=O)c1cccs1 | -36.1 |
| O=CCC(CC1CC1)c1cccs1 + hydrogen cyanide, C#N ⇌ N#CC(O)CC(CC1CC1)c1cccs1 | -13.9 |
| O=CCC(CC1CC1)c1cccs1 + hydroxylamine, NO ⇌ ON=CCC(CC1CC1)c1cccs1 + water, O | -13.0 |
| O=CCC(CC1CC1)c1cccs1 + methane, C ⇌ formaldehyde, C=O + CCC(CC1CC1)c1cccs1 | 9.8 |
| O=CCC(CC1CCC1)c1ccco1 + hydrogen cyanide, C#N ⇌ N#CC(O)CC(CC1CCC1)c1ccco1 | -14.6 |
| O=CCC(CC1CCC1)c1ccco1 + chlorine, ClCl ⇌ O=CCC(CC1(Cl)CCC1)c1ccco1 + hydrogen chloride, Cl | -33.6 |
| O=CCC(CC1CCC1)c1ccco1 + methylamine, CN ⇌ CN=CCC(CC1CCC1)c1ccco1 + water, O | -4.9 |
| O=CCC(CC1CCC1)c1ccco1 + hydrogen, [H][H] ⇌ CCCCCC(CC=O)c1ccco1 | -33.8 |
| O=CCC(CC1CCC1)c1ccco1 + chlorine, ClCl ⇌ O=CCC(CC1CCC1)c1ccc(Cl)o1 + hydrogen chloride, Cl | -25.5 |
| O=CCC(CC1CCC1)c1ccco1 + nitric acid, O[N+](=O)[O-] ⇌ O=CCC(CC1CCC1)c1ccc([N+](=O)[O-])o1 + water, O | -27.3 |
| O=CCC(CC1CCC1)c1ccco1 + water, O ⇌ OC(O)CC(CC1CCC1)c1ccco1 | -7.1 |
| O=CCC(CC1CCC1)c1ccco1 + methane, C ⇌ CC(CC1CCC1)c1ccco1 + acetaldehyde, CC=O | 2.1 |
| O=CCC(CC1CCC1)c1ccncc1 + water, O ⇌ OC(O)CC(CC1CCC1)c1ccncc1 | -6.0 |
| O=CCC(CC1CCC1)c1ccncc1 + hydrogen, [H][H] ⇌ CCCCCC(CC=O)c1ccncc1 | -32.8 |
| O=CCC(CC1CCC1)c1ccncc1 + chlorine, ClCl ⇌ O=CCC(CC1CCC1)c1ccncc1Cl + hydrogen chloride, Cl | -27.7 |
| O=CCC(CC1CCC1)c1ccncc1 + chlorine, ClCl ⇌ O=CCC(CC1CCC1)c1ccnc(Cl)c1 + hydrogen chloride, Cl | -31.0 |
| O=CCC(CC1CCC1)c1ccncc1 + methanol, CO ⇌ COC(O)CC(CC1CCC1)c1ccncc1 | -11.4 |
| O=CCC(CC1CCC1)c1ccncc1 + nitric acid, O[N+](=O)[O-] ⇌ O=CCC(CC1CCC1)c1ccnc([N+](=O)[O-])c1 + water, O | -29.6 |
| O=CCC(CC1CCC1)c1ccncc1 + nitric acid, O[N+](=O)[O-] ⇌ O=CCC(CC1CCC1)c1ccncc1[N+](=O)[O-] + water, O | -25.6 |
| O=CCC(CC1CCC1)c1ccncc1 + hydrogen cyanide, C#N ⇌ N#CC(O)CC(CC1CCC1)c1ccncc1 | -12.7 |